Isomers (computed, gas phase, 298.15 K)

C6H11O2P (±0.8 kJ/mol)

isomer                      enthalpy above the lowest of these (kJ/mol)
CC(=O)[C@@H]1O[C@H]1P(C)C   0
CC(=O)[C@@H]1O[C@@H]1P(C)C  3

C12H18ClN5O3S (±1.3 kJ/mol)

isomer                                                  enthalpy above the lowest of these (kJ/mol)
CCC(=O)[C@@H]1CC[C@H](NC(=O)N[C@H](S)n2ncc(Cl)n2)CO1    0
CCC(=O)[C@@H]1CC[C@@H](NC(=O)N[C@@H](S)n2ncc(Cl)n2)CO1  6
CCC(=O)[C@@H]1CC[C@H](NC(=O)N[C@@H](S)n2ncc(Cl)n2)CO1   8
CCC(=O)[C@@H]1CC[C@@H](NC(=O)N[C@H](S)n2ncc(Cl)n2)CO1   10

C5H8O3 (±0.8 kJ/mol)

isomer                   enthalpy above the lowest of these (kJ/mol)
CC(=O)[C@@H]1O[C@H]1CO   0
CC(=O)[C@@H]1O[C@@H]1CO  7

C6H8ClNO2 (±1.9 kJ/mol)

isomer                        enthalpy above the lowest of these (kJ/mol)
CC(=O)O[C@@H](CCl)CC#N        0
O=C(O)C/N=C/C=C/CCl           70
CC(=O)[C@@H]1CC(=O)N(Cl)C1    91
C#CCCC[C@@H](Cl)[N+](=O)[O-]  443

C9H10N2S (±2 kJ/mol)

isomer                enthalpy above the lowest of these (kJ/mol)
c1c2c(cc3c1NCS3)CCN2  0
c1nc2c(c3c1CSCN3)CC2  87
C1CCc2c(nnc3c2SC3)C1  117

C7H9NO (±1.7 kJ/mol)

isomer            enthalpy above the lowest of these (kJ/mol)
CC#CC(=N)CC(C)=O  0
C=CCC#CNC(C)=O    13
C#CCC(=N)CC(C)=O  16
CC#CC(=C=O)CCN    60
C#CCC(=C=O)N(C)C  150